Bonds broken and formed (calculated, gas phase, 298.15 K, bond dissociation enthalpies in kJ/mol, machine-learned potential, ±2 kJ/mol)

CSCC=CC(=O)CC#N + hydrogen chloride, Cl -> N#CCC(=O)Cl + C=CCSC: ΔH 33 kJ/mol
  broken: C-C in CSCC=CC(=O)CC#N 416, Cl-H in hydrogen chloride, Cl 431
  formed: C-Cl in N#CCC(=O)Cl 348, C-H in C=CCSC 466

CSCC=CC(=O)CC(N)=O + hydrogen chloride, Cl -> NC(=O)CC(=O)Cl + C=CCSC: ΔH 26 kJ/mol
  broken: C-C in CSCC=CC(=O)CC(N)=O 411, Cl-H in hydrogen chloride, Cl 431
  formed: C-Cl in NC(=O)CC(=O)Cl 350, C-H in C=CCSC 466